## Effects of one substituent, calculated (gas phase, 298.15 K, from a machine-learned potential, ±0.02 eV)

### Bond dissociation enthalpy

substituent	molecule	product	bond dissociation enthalpy (eV)
hydroxy	O=C(O)N1CCN(O)CC1	O=C(O)N1C[CH]N(O)CC1 + [H]	4.185
hydroxymethyl	O=C(O)N1CCN(CO)CC1	O=C(O)N1C[CH]N(CO)CC1 + [H]	4.024
cyano	N#CN1CCN(C(=O)O)CC1	N#CN1[CH]CN(C(=O)O)CC1 + [H]	4.172
aminomethyl	NCN1CCN(C(=O)O)CC1	NCN1[CH]CN(C(=O)O)CC1 + [H]	4.060
ethyl	CCN1CCN(C(=O)O)CC1	CCN1[CH]CN(C(=O)O)CC1 + [H]	4.040
ethynyl	C#CN1CCN(C(=O)O)CC1	C#CN1[CH]CN(C(=O)O)CC1 + [H]	4.177
acetoxy	CC(=O)ON1CCN(C(=O)O)CC1	CC(=O)ON1[CH]CN(C(=O)O)CC1 + [H]	4.195
methoxy	CON1CCN(C(=O)O)CC1	CON1[CH]CN(C(=O)O)CC1 + [H]	4.177
isopropyl	CC(C)N1CCN(C(=O)O)CC1	CC(C)N1[CH]CN(C(=O)O)CC1 + [H]	3.999
methylthio	CSN1CCN(C(=O)O)CC1	CSN1[CH]CN(C(=O)O)CC1 + [H]	4.073
carbamoyl	NC(=O)N1CCN(C(=O)O)CC1	NC(=O)N1[CH]CN(C(=O)O)CC1 + [H]	4.040
amino	NN1CCN(C(=O)O)CC1	NN1[CH]CN(C(=O)O)CC1 + [H]	4.080
formyl	O=CN1CCN(C(=O)O)CC1	O=CN1[CH]CN(C(=O)O)CC1 + [H]	4.105
methylsulfonyl	CS(=O)(=O)N1CCN(C(=O)O)CC1	CS(=O)(=O)N1[CH]CN(C(=O)O)CC1 + [H]	4.156
tert-butyl	CC(C)(C)N1CCN(C(=O)O)CC1	CC(C)(C)N1[CH]CN(C(=O)O)CC1 + [H]	4.077
benzyl	O=C(O)N1CCN(Cc2ccccc2)CC1	O=C(O)N1C[CH]N(Cc2ccccc2)CC1 + [H]	4.050
carboxy	O=C(O)N1CCN(C(=O)O)CC1	O=C(O)N1[CH]CN(C(=O)O)CC1 + [H]	4.118
cyclopropyl	O=C(O)N1CCN(C2CC2)CC1	O=C(O)N1C[CH]N(C2CC2)CC1 + [H]	3.783
methoxycarbonyl	COC(=O)N1CCN(C(=O)O)CC1	COC(=O)N1[CH]CN(C(=O)O)CC1 + [H]	4.099
trifluoromethyl	O=C(O)N1CCN(C(F)(F)F)CC1	O=C(O)N1C[CH]N(C(F)(F)F)CC1 + [H]	4.193
methyl	CN1CCN(C(=O)O)CC1	CN1[CH]CN(C(=O)O)CC1 + [H]	4.042
mercapto	O=C(O)N1CCN(S)CC1	O=C(O)N1C[CH]N(S)CC1 + [H]	4.125
vinyl	C=CN1CCN(C(=O)O)CC1	C=CN1[CH]CN(C(=O)O)CC1 + [H]	4.006
nitro	O=C(O)N1CCN([N+](=O)[O-])CC1	O=C(O)N1C[CH]N([N+](=O)[O-])CC1 + [H]	4.102
H	O=C(O)N1CCNCC1	O=C(O)N1C[CH]NCC1 + [H]	4.038
acetamido	CC(=O)NN1CCN(C(=O)O)CC1	CC(=O)NN1[CH]CN(C(=O)O)CC1 + [H]	4.127
acetyl	CC(=O)N1CCN(C(=O)O)CC1	CC(=O)N1[CH]CN(C(=O)O)CC1 + [H]	4.121
dimethylamino	CN(C)N1CCN(C(=O)O)CC1	CN(C)N1[CH]CN(C(=O)O)CC1 + [H]	4.153
fluoro	O=C(O)N1CCN(F)CC1	O=C(O)N1C[CH]N(F)CC1 + [H]	4.224
phenyl	O=C(O)N1CCN(c2ccccc2)CC1	O=C(O)N1C[CH]N(c2ccccc2)CC1 + [H]	3.873
chloro	O=C(O)N1CCN(Cl)CC1	O=C(O)N1C[CH]N(Cl)CC1 + [H]	4.188

### Loss of hydrogen from the alcohol

substituent	molecule	product	reaction enthalpy (eV)
aminomethyl	NCCC(O)C[N+](=O)[O-]	NCCC(=O)C[N+](=O)[O-] + [H][H]	0.875
cyano	N#CCC(O)C[N+](=O)[O-]	N#CCC(=O)C[N+](=O)[O-] + [H][H]	0.994
dimethoxyphosphoryl	COP(=O)(CC(O)C[N+](=O)[O-])OC	COP(=O)(CC(=O)C[N+](=O)[O-])OC + [H][H]	0.940
phosphonooxy	O=[N+]([O-])CC(O)COP(=O)(O)O	O=C(COP(=O)(O)O)C[N+](=O)[O-] + [H][H]	0.905
carbamoyl	NC(=O)CC(O)C[N+](=O)[O-]	NC(=O)CC(=O)C[N+](=O)[O-] + [H][H]	0.974
fluoro	O=[N+]([O-])CC(O)CF	O=C(CF)C[N+](=O)[O-] + [H][H]	0.962
methyl	CCC(O)C[N+](=O)[O-]	CCC(=O)C[N+](=O)[O-] + [H][H]	0.810
phosphono	O=[N+]([O-])CC(O)CP(=O)(O)O	O=C(C[N+](=O)[O-])CP(=O)(O)O + [H][H]	1.017
methoxy	COCC(O)C[N+](=O)[O-]	COCC(=O)C[N+](=O)[O-] + [H][H]	0.895
tert-butyl	CC(C)(C)CC(O)C[N+](=O)[O-]	CC(C)(C)CC(=O)C[N+](=O)[O-] + [H][H]	0.781
phenyl	O=[N+]([O-])CC(O)Cc1ccccc1	O=C(Cc1ccccc1)C[N+](=O)[O-] + [H][H]	0.862
formyl	O=CCC(O)C[N+](=O)[O-]	O=CCC(=O)C[N+](=O)[O-] + [H][H]	0.921
bromo	O=[N+]([O-])CC(O)CBr	O=C(CBr)C[N+](=O)[O-] + [H][H]	0.954
cyclopropyl	O=[N+]([O-])CC(O)CC1CC1	O=C(CC1CC1)C[N+](=O)[O-] + [H][H]	0.846
ethynyl	C#CCC(O)C[N+](=O)[O-]	C#CCC(=O)C[N+](=O)[O-] + [H][H]	0.933
azido	[N-]=[N+]=NCC(O)C[N+](=O)[O-]	[N-]=[N+]=NCC(=O)C[N+](=O)[O-] + [H][H]	0.955
acetamido	CC(=O)NCC(O)C[N+](=O)[O-]	CC(=O)NCC(=O)C[N+](=O)[O-] + [H][H]	0.926
nitro	O=[N+]([O-])CC(O)C[N+](=O)[O-]	O=C(C[N+](=O)[O-])C[N+](=O)[O-] + [H][H]	1.024
H	CC(O)C[N+](=O)[O-]	CC(=O)C[N+](=O)[O-] + [H][H]	0.826
methoxycarbonyl	COC(=O)CC(O)C[N+](=O)[O-]	COC(=O)CC(=O)C[N+](=O)[O-] + [H][H]	0.929
methylthio	CSCC(O)C[N+](=O)[O-]	CSCC(=O)C[N+](=O)[O-] + [H][H]	0.841
acetyl	CC(=O)CC(O)C[N+](=O)[O-]	CC(=O)CC(=O)C[N+](=O)[O-] + [H][H]	0.890
methylsulfonyl	CS(=O)(=O)CC(O)C[N+](=O)[O-]	CS(=O)(=O)CC(=O)C[N+](=O)[O-] + [H][H]	0.924
carboxy	O=C(O)CC(O)C[N+](=O)[O-]	O=C(O)CC(=O)C[N+](=O)[O-] + [H][H]	0.928
benzyl	O=[N+]([O-])CC(O)CCc1ccccc1	O=C(CCc1ccccc1)C[N+](=O)[O-] + [H][H]	0.829
acetoxy	CC(=O)OCC(O)C[N+](=O)[O-]	CC(=O)OCC(=O)C[N+](=O)[O-] + [H][H]	0.858
ethyl	CCCC(O)C[N+](=O)[O-]	CCCC(=O)C[N+](=O)[O-] + [H][H]	0.815
amino	NCC(O)C[N+](=O)[O-]	NCC(=O)C[N+](=O)[O-] + [H][H]	0.908
vinyl	C=CCC(O)C[N+](=O)[O-]	C=CCC(=O)C[N+](=O)[O-] + [H][H]	0.870
isopropyl	CC(C)CC(O)C[N+](=O)[O-]	CC(C)CC(=O)C[N+](=O)[O-] + [H][H]	0.812
trifluoromethyl	O=[N+]([O-])CC(O)CC(F)(F)F	O=C(C[N+](=O)[O-])CC(F)(F)F + [H][H]	0.957
dimethylamino	CN(C)CC(O)C[N+](=O)[O-]	CN(C)CC(=O)C[N+](=O)[O-] + [H][H]	0.839
mercapto	O=[N+]([O-])CC(O)CS	O=C(CS)C[N+](=O)[O-] + [H][H]	0.920
chloro	O=[N+]([O-])CC(O)CCl	O=C(CCl)C[N+](=O)[O-] + [H][H]	0.971